Relaxed molecules: computed positions (Å); atoms in the order of the SMILES, hydrogens last

atom x y z
C1 2.158 -0.912 -0.175
C2 1.715 0.164 -0.826
C3 0.806 1.197 -0.232
Si4 -0.978 0.863 -0.688
C5 -1.518 -0.757 0.121
C6 -1.509 -0.608 1.603
O7 -0.535 -0.790 2.299
H8 2.793 -1.636 -0.665
H9 1.892 -1.088 0.859
H10 1.988 0.302 -1.867
H11 0.876 1.185 0.857
H12 1.078 2.199 -0.570
H13 -1.858 1.953 -0.211
H14 -1.136 0.727 -2.150
H15 -0.801 -1.520 -0.181
H16 -2.516 -1.014 -0.234
H17 -2.455 -0.265 2.059

SMILES: C=CC[SiH2]CC=O

atom x y z
N1 0.672 -2.310 3.262
C2 0.406 -1.594 2.091
C3 -0.432 -0.476 2.113
C4 -0.745 0.198 0.943
C5 -0.231 -0.221 -0.284
C6 -0.522 0.513 -1.539
N7 -1.633 1.485 -1.521
C8 -0.264 1.963 -1.682
N9 0.111 2.439 -2.982
C10 0.596 -1.342 -0.304
C11 0.913 -2.023 0.864
H12 1.537 -2.822 3.240
H13 0.601 -1.759 4.102
H14 -0.847 -0.143 3.057
H15 -1.410 1.050 0.966
H16 -0.394 -0.054 -2.454
H17 -2.065 1.490 -2.439
H18 0.107 2.489 -0.807
H19 -0.043 3.436 -3.056
H20 1.095 2.273 -3.152
H21 0.997 -1.693 -1.247
H22 1.550 -2.897 0.825

SMILES: Nc1ccc([C@H]2N[C@@H]2N)cc1